**Bond dissociation enthalpy by substituent (computed, gas phase, 298.15 K, machine-learned potential, ±0.5 kcal/mol)**

substituent	molecule	product	bond dissociation enthalpy (kcal/mol)
isopropyl	CC(=O)NN1CCC(C(C)C)CC1	CC(=O)NN1C[CH]C(C(C)C)CC1 + [H]	100.1
cyano	CC(=O)NN1CCC(C#N)CC1	CC(=O)NN1C[CH]C(C#N)CC1 + [H]	101.7
vinyl	C=CC1CCN(NC(C)=O)CC1	C=CC1[CH]CN(NC(C)=O)CC1 + [H]	100.7
ethynyl	C#CC1CCN(NC(C)=O)CC1	C#CC1[CH]CN(NC(C)=O)CC1 + [H]	101.6
dimethylamino	CC(=O)NN1CCC(N(C)C)CC1	CC(=O)NN1C[CH]C(N(C)C)CC1 + [H]	100.8
methylthio	CSC1CCN(NC(C)=O)CC1	CSC1[CH]CN(NC(C)=O)CC1 + [H]	99.3
aminomethyl	CC(=O)NN1CCC(CN)CC1	CC(=O)NN1C[CH]C(CN)CC1 + [H]	100.4
hydroxymethyl	CC(=O)NN1CCC(CO)CC1	CC(=O)NN1C[CH]C(CO)CC1 + [H]	98.7

substituent	molecule	product	bond dissociation enthalpy (kcal/mol)
methoxy	COC(CS)N=O	CO[CH]CS + [N]=O	35.4
4-methylphenyl	Cc1ccc(C(CS)N=O)cc1	Cc1ccc([CH]CS)cc1 + [N]=O	27.1
acetamido	CC(=O)NC(CS)N=O	CC(=O)N[CH]CS + [N]=O	33.7
propynyl	CC#CC(CS)N=O	CC#C[CH]CS + [N]=O	26.0
2-furyl	O=NC(CS)c1ccco1	[N]=O + SC[CH]c1ccco1	22.7
H	O=NCCS	[N]=O + [CH2]CS	38.4